# Geometry (computed, isolated molecules, Å, at the energy minimum)

## FC[C@H]1O[C@@H]1[C@@H]1CO1, C5H7FO2

Rotational constants (GHz): 5.492, 1.095, 1.020

15
FC[C@H]1O[C@@H]1[C@@H]1CO1
C 0.0299 -2.4009 -0.7439
H -1.4290 -1.7097 0.7538
H -0.5266 1.0532 -1.1304
H 0.9048 2.2474 1.3350
H 1.0517 -2.2245 -1.0511
C 0.1169 -0.1851 0.5507
C 0.2872 2.3758 0.4474
H 0.7666 3.0796 -0.2318
H 0.3010 -0.1227 1.6188
O 1.2173 0.2179 -0.2629
O -0.9164 -1.4722 -1.2860
C -0.6195 -1.4004 0.1015
F -0.9319 2.9135 0.8278
C 0.0575 1.0557 -0.2182
H -0.3095 -3.4276 -0.7107

## FC[C@H]1O[C@H]1CCl, C4H6ClFO

Rotational constants (GHz): 3.829, 1.172, 0.968

13
FC[C@H]1O[C@H]1CCl
Cl 2.5121 -0.4230 0.6419
H 0.5245 0.3342 1.6597
H 0.9715 1.4329 -1.1816
H -0.4177 -2.0622 -0.3435
F -2.3541 -1.5281 -0.3671
H -0.8319 -0.0729 -1.9067
C -0.6372 -0.0034 -0.8424
H 1.6029 1.6642 1.2119
H -0.9770 -1.0410 1.0066
C 0.4249 0.9033 -0.4094
C 1.1671 0.7267 0.8804
O -0.9455 1.2806 -0.2848
C -1.0397 -1.2114 -0.0651

## FC[C@H]1O[C@@H]1CCl, C4H6ClFO

Rotational constants (GHz): 5.311, 0.923, 0.826

13
FC[C@H]1O[C@@H]1CCl
H 0.4600 1.3977 0.4645
Cl -2.2728 -0.5989 1.7492
F 2.9070 0.7271 -0.3467
C 0.5872 0.4613 -0.0677
C 1.9305 -0.1732 0.0420
H 1.9922 -1.0446 -0.6082
H 2.1339 -0.4597 1.0740
H -0.4742 -1.4245 -0.4535
C -1.9424 0.0970 0.1401
H -1.9767 1.1784 0.2260
O -0.0211 0.4378 -1.3658
C -0.5948 -0.3536 -0.3278
H -2.7287 -0.2447 -0.5260

## FC[C@H]1O[C@H]1Cl, C3H4ClFO

Rotational constants (GHz): 4.543, 2.000, 1.544

10
FC[C@H]1O[C@H]1Cl
C 0.2930 1.2045 0.0720
H 0.0166 1.8824 0.8782
C 0.1731 -0.2162 0.5280
F 1.6169 1.4408 -0.2568
O -1.1769 -0.6853 0.7118
H -0.1474 -2.3003 -0.1770
C -0.4090 -1.2607 -0.3078
H 0.8663 -0.5132 1.3070
H -0.3264 1.3933 -0.8007
Cl -0.9063 -0.9453 -1.9546